## Conformers, calculated (isolated molecules, atoms numbered as in the SMILES, hydrogens last, ±0.4 kJ/mol)

### CP(C)C[C@@H](N)c1ccco1

conformer  shape                                                                     energy above the lowest (kJ/mol)
1          C1-P2-C4-C5 169°; P2-C4-C5-N6 62°; C4-C5-N6-H21 66°; C4-C5-C7-C8 121°     0.00
2          C1-P2-C4-C5 89°; P2-C4-C5-N6 176°; C4-C5-N6-H21 -50°; C4-C5-C7-C8 114°    0.35
3          C1-P2-C4-C5 -69°; P2-C4-C5-N6 -180°; C4-C5-N6-H21 179°; C4-C5-C7-C8 125°  1.22
4          C1-P2-C4-C5 83°; P2-C4-C5-N6 65°; C4-C5-N6-H21 -58°; C4-C5-C7-C8 -132°    1.96
5          C1-P2-C4-C5 164°; P2-C4-C5-N6 60°; C4-C5-N6-H21 -67°; C4-C5-C7-C8 -134°   5.35

### O=C(COC(F)(F)F)/N=C/c1ccncc1

conformer  shape                                                                                         energy above the lowest (kJ/mol)
1          O1-C2-C3-O4 154°; C2-C3-O4-C5 -85°; C3-O4-C5-F6 54°; O1-C2-N9-C10 -58°; N9-C10-C11-C12 -177°  0.00
2          O1-C2-C3-O4 -6°; C2-C3-O4-C5 -94°; C3-O4-C5-F6 52°; O1-C2-N9-C10 39°; N9-C10-C11-C12 180°     0.97
3          O1-C2-C3-O4 6°; C2-C3-O4-C5 -99°; C3-O4-C5-F6 -68°; O1-C2-N9-C10 -39°; N9-C10-C11-C12 -3°     2.27
4          O1-C2-C3-O4 0°; C2-C3-O4-C5 -180°; C3-O4-C5-F6 -60°; O1-C2-N9-C10 -1°; N9-C10-C11-C12 -180°   3.67